# Computed electron affinities of radicals (gas phase, 298.15 K, from a machine-learned potential, ±2 kJ/mol)

radical                   anion                      electron affinity (kJ/mol)
[NH]Cc1cnc(Cc2ccccc2)nc1  [NH-]Cc1cnc(Cc2ccccc2)nc1  135
[NH]Cc1cnc(Cl)nc1         [NH-]Cc1cnc(Cl)nc1         154